One bond to hydrogen stretched or pressed, computed positions (pm) and forces (nN, ±0.014). Atoms in the order of the SMILES, hydrogens last

molecule	bond	relaxed length (pm)	length (pm)	force on H, away from its neighbour (nN)	energy above the relaxed shape (zJ)
CC(C)[C@H]1O[C@H]1Cl	C1–H8	109.1	100.4	5.811	23

CC(C)[C@H]1O[C@H]1Cl

{"atoms": ["C", "C", "C", "C", "O", "C", "Cl", "H", "H", "H", "H", "H", "H", "H", "H", "H"],
 "positions": [[116.4, -52.6, 127.5], [11.1, 19.4, 44.1], [65.0, 149.1, -14.9], [-35.1, -70.1, -67.1], [-126.9, -176.8, -32.7], [-172.5, -74.3, -115.7], [-295.2, 33.4, -50.8], [197.5, -73.4, 72.0], [77.4, -146.2, 167.2], [147.9, 9.6, 211.1], [-75.3, 41.4, 107.0], [100.7, 215.0, 64.1], [148.8, 129.1, -82.0], [-11.9, 201.9, -71.2], [42.3, -101.4, -136.8], [-197.4, -102.1, -217.1]],
 "forces": [[-4.378, 1.084, 3.039], [-0.166, 0.003, 0.099], [-0.007, 0.015, 0.005], [0.032, 0.014, 0.015], [0.004, -0.004, 0.014], [-0.043, 0.032, -0.033], [0.014, -0.02, 0.003], [4.685, -1.184, -3.228], [-0.1, 0.037, 0.076], [-0.089, 0.024, 0.075], [0.017, 0.015, -0.052], [0.002, -0.001, -0.004], [0.021, 0.008, -0.009], [-0.003, -0.006, -0.002], [-0.002, -0.013, -0.007], [0.009, -0.001, 0.009]]}